## Geometry, computed (isolated molecules, Å, at the energy minimum)

51
C15H27N3O2S3Si
S 2.0515 -0.1882 0.3090
C 0.8036 1.2740 -3.1030
C -0.4734 -1.3101 0.3292
H 0.1160 2.1105 -2.9896
C 0.6323 2.4647 0.1391
N 2.4070 -3.6397 3.3170
H -1.8748 3.6757 -0.1311
C -0.5990 1.1546 1.8994
O 2.2255 0.1528 1.6876
C -0.3142 1.2806 0.3726
C -1.3807 -0.8248 -2.7399
H -2.2833 0.6621 -0.3107
C -1.3797 -0.0946 2.3001
O 2.8171 0.4745 -0.6998
N 2.5127 -1.7762 0.2141
H 0.2892 -1.4363 2.3557
H 1.8029 1.6009 -2.8205
H 0.1433 3.3900 0.4282
H -3.3391 2.8129 -0.5624
H -2.1974 -0.1404 -2.5230
H -1.4979 -0.0910 3.3832
S 1.7881 -4.7621 2.3118
H -3.3758 3.6159 1.8084
H -1.6389 -1.8049 -2.3379
H 0.9304 2.5361 -0.9032
H -1.2493 -2.2403 2.0963
H -0.0084 -2.2298 -0.0311
H -1.4636 -1.2812 -0.1290
S -1.3910 2.6392 2.5891
C 2.6649 -2.5662 2.5988
H 0.8203 1.0045 -4.1620
H 2.5041 -1.3875 -2.5892
H 0.3612 1.1327 2.4133
C 0.3032 -0.0792 -0.1937
H 1.2725 -1.7602 -3.7806
H 1.5329 2.3800 0.7435
H 1.2268 -2.5953 -2.2461
C -2.8407 2.7127 1.5184
H -3.4964 1.8634 1.7165
C -1.6354 1.5377 -0.3869
Si 0.3056 -0.2506 -2.1499
H -1.4064 1.6646 -1.4452
H -1.3182 -0.9309 -3.8257
C -0.6666 -1.3544 1.8381
C -2.4388 2.7617 0.0555
H -2.3852 -0.0708 1.8725
H 3.0908 -1.6814 3.0414
N 1.8089 -3.8997 0.9271
C 1.4485 -1.6316 -2.7100
H 2.4834 -2.1565 -0.7205
C 2.3117 -2.7179 1.2251

Structure: C[C@]12CCCS[C@H]1CCC[C@]2([Si](C)(C)C)S(=O)(=O)Nc1cnsn1

51
C15H27N3O2S3Si
C -2.4862 -0.9798 -2.2306
H -1.3878 -3.2507 -0.2723
C -1.8524 -0.5578 1.2922
C -1.3182 0.5013 0.3438
H 1.4036 -1.4798 -3.0996
H -2.7887 -1.7098 -2.9852
C -0.7607 -0.9562 2.2696
H 2.9472 -1.5635 0.3765
H -2.1993 -1.4341 0.7413
H -1.1031 -1.7426 2.9417
C 2.2732 -0.4939 3.3865
C -0.0904 0.0054 -0.4578
H 0.9606 1.3483 1.7007
O -0.7083 1.5617 -2.4642
H 3.1485 1.3371 2.7049
N -2.8362 4.5251 -0.4341
H -2.6064 0.0144 -2.6539
S 0.3617 1.4053 -1.5256
C -0.7315 -3.1064 -1.1298
H 0.2041 -2.3673 0.9993
C -1.9574 3.7615 -1.0511
H 3.0631 -0.7383 4.0954
N -0.7855 4.1370 0.8963
H 1.4701 -0.0073 3.9418
O 1.7078 1.2733 -1.9757
H 2.6294 -0.5382 -1.0320
H -2.1474 3.3685 -2.0351
N 0.3533 2.8183 -0.6579
H -3.1666 -1.0880 -1.3853
H -1.1413 -3.7028 -1.9499
H -2.7151 -0.1590 1.8275
S -2.2011 4.9417 1.0055
H 3.6498 -0.0807 1.8030
C -0.7785 3.5371 -0.2777
H 0.2308 -0.4276 -3.8881
S 1.7036 -2.0758 2.7324
H 1.7741 -2.0657 -0.8133
C 0.3451 -1.3456 -3.3156
C 0.4796 -1.4599 1.5359
C 1.7314 0.7363 1.2242
C 2.7915 0.3981 2.2746
H 1.1290 2.9147 -0.0201
H -1.0406 1.3662 0.9508
H -0.5083 -0.0950 2.8928
H 0.0197 -2.1807 -3.9405
Si -0.7104 -1.3415 -1.7764
H 0.2459 -3.5205 -0.8897
C 1.0873 -0.4671 0.4964
H -2.0951 0.8342 -0.3444
H 2.2290 1.3470 0.4689
C 2.1773 -1.1969 -0.2966

Structure: C[C@]12CCCS[C@H]1CCC[C@@]2([Si](C)(C)C)S(=O)(=O)Nc1cnsn1

51
C15H27N3O2S3Si
C 0.5543 -2.0492 -1.1651
H 2.1400 -3.4837 -1.0611
O 0.0735 -1.5107 2.1858
H -3.5395 -1.4814 -0.6534
C 0.5531 1.3490 0.8199
C -0.0658 -0.8220 -0.4356
H -0.6449 -0.2549 4.0479
H -1.4709 2.2589 -1.5110
H 3.5130 2.7462 1.9950
H 2.3339 1.5196 -1.3497
H 2.5477 1.4734 2.7454
H 2.0147 -0.7685 1.4834
H 0.8716 -1.7099 -2.1516
C -2.0422 0.5015 2.4767
Si -1.5181 -0.2409 -1.6257
H -1.8243 0.0070 -4.0162
H -0.3718 1.7820 0.4395
H 1.6498 0.1899 -2.2583
H -0.7144 -1.3218 -3.7241
C 1.4381 0.9184 -1.4799
O -1.4678 -2.7286 0.6838
N -1.5238 1.6077 4.4124
H -0.1359 0.3470 -3.6572
S 3.6765 0.7478 0.7643
H -2.8551 -0.4965 0.8992
C -2.9498 -1.4512 -1.5683
C -0.9683 -0.3082 -3.4144
C -2.1917 1.4719 -1.2909
C 2.8474 -1.5965 -0.2917
H -3.0417 1.6138 -1.9635
C 1.5487 2.4702 1.1134
C -1.3113 0.5178 3.7040
S -2.5917 2.5247 3.5946
N -2.0699 -0.5183 1.5312
H -3.6253 -1.1639 -2.3781
H 1.8193 3.0074 0.2038
C 1.7649 -2.6514 -0.4640
C 2.3040 -0.4122 0.4964
H 0.3235 0.8795 1.7760
H 1.4823 -3.0572 0.5089
H 3.7072 -2.0083 0.2380
H 0.6419 1.5741 -1.8314
S -0.8289 -1.5149 1.0756
H -0.2145 -2.8040 -1.3211
N -2.7986 1.5649 2.2909
H 1.0616 3.1893 1.7770
C 2.8023 1.9459 1.7942
H -2.5506 1.6203 -0.2723
H -2.6134 -2.4701 -1.7550
C 1.0558 0.2611 -0.1467
H 3.2051 -1.2652 -1.2707

Structure: C[C@]12CCCS[C@@H]1CCC[C@@]2([Si](C)(C)C)S(=O)(=O)Nc1cnsn1